**Calculated hydrolysis of the C(=O)-N bond with O by substituent (isolated molecules, 298.15 K, ±0.6 kcal/mol)**

substituent: molecule; product; reaction enthalpy (kcal/mol)
- fluoro: NC(S)C(=O)NCF; NC(S)C(=O)O + NCF; 3.0
- bromo: NC(S)C(=O)NCBr; NC(S)C(=O)O + NCBr; 3.8
- chloro: NC(S)C(=O)NCCl; NC(S)C(=O)O + NCCl; 3.8
- cyano: N#CCNC(=O)C(N)S; N#CCN + NC(S)C(=O)O; 5.5
- trifluoromethyl: NC(S)C(=O)NCC(F)(F)F; NC(S)C(=O)O + NCC(F)(F)F; 5.8
- nitro: NC(S)C(=O)NC[N+](=O)[O-]; NC(S)C(=O)O + NC[N+](=O)[O-]; 5.9
- methoxy: COCNC(=O)C(N)S; COCN + NC(S)C(=O)O; 6.6
- acetoxy: CC(=O)OCNC(=O)C(N)S; CC(=O)OCN + NC(S)C(=O)O; 6.6
- ethynyl: C#CCNC(=O)C(N)S; C#CCN + NC(S)C(=O)O; 7.0
- carboxy: NC(S)C(=O)NCC(=O)O; NC(S)C(=O)O + NCC(=O)O; 7.5
- mercapto: NC(S)C(=O)NCS; NC(S)C(=O)O + NCS; 7.7
- methylsulfonyl: CS(=O)(=O)CNC(=O)C(N)S; CS(=O)(=O)CN + NC(S)C(=O)O; 7.8
- methoxycarbonyl: COC(=O)CNC(=O)C(N)S; COC(=O)CN + NC(S)C(=O)O; 7.9
- dimethylamino: CN(C)CNC(=O)C(N)S; CN(C)CN + NC(S)C(=O)O; 8.0
- hydroxy: NC(S)C(=O)NCO; NC(S)C(=O)O + NCO; 8.0
- formyl: NC(S)C(=O)NCC=O; NC(S)C(=O)O + NCC=O; 8.2
- methylthio: CSCNC(=O)C(N)S; CSCN + NC(S)C(=O)O; 8.2
- vinyl: C=CCNC(=O)C(N)S; C=CCN + NC(S)C(=O)O; 8.3
- hydroxymethyl: NC(S)C(=O)NCCO; NC(S)C(=O)O + NCCO; 8.4
- 2-thienyl: NC(S)C(=O)NCc1cccs1; NC(S)C(=O)O + NCc1cccs1; 8.5
- acetyl: CC(=O)CNC(=O)C(N)S; CC(=O)CN + NC(S)C(=O)O; 8.7
- amino: NCNC(=O)C(N)S; NC(S)C(=O)O + NCN; 8.9
- H: CNC(=O)C(N)S; CN + NC(S)C(=O)O; 9.0
- cyclopropyl: NC(S)C(=O)NCC1CC1; NC(S)C(=O)O + NCC1CC1; 9.1
- phenyl: NC(S)C(=O)NCc1ccccc1; NC(S)C(=O)O + NCc1ccccc1; 9.1
- methyl: CCNC(=O)C(N)S; CCN + NC(S)C(=O)O; 9.1
- ethyl: CCCNC(=O)C(N)S; CCCN + NC(S)C(=O)O; 9.3
- aminomethyl: NCCNC(=O)C(N)S; NC(S)C(=O)O + NCCN; 9.4
- isopropyl: CC(C)CNC(=O)C(N)S; CC(C)CN + NC(S)C(=O)O; 9.8
- tert-butyl: CC(C)(C)CNC(=O)C(N)S; CC(C)(C)CN + NC(S)C(=O)O; 10.1
- benzyl: NC(S)C(=O)NCCc1ccccc1; NC(S)C(=O)O + NCCc1ccccc1; 10.4